Conformers (computed, gas phase, atoms numbered as in the SMILES, hydrogens last, ±0.004 eV):

**COCN(C)c1nscc1N(C)COc1ccccn1**

conformer: shape | energy above the lowest (eV)
1: C1-O2-C3-N4 -70°; O2-C3-N4-C5 -63°; C3-N4-C6-N7 9°; C9-C10-N11-C12 -119°; C10-N11-C13-O14 -73° | 0.000
2: C1-O2-C3-N4 -71°; O2-C3-N4-C5 -49°; C3-N4-C6-N7 -15°; C9-C10-N11-C12 -13°; C10-N11-C13-O14 -70° | 0.035
3: C1-O2-C3-N4 -70°; O2-C3-N4-C5 -66°; C3-N4-C6-N7 120°; C9-C10-N11-C12 107°; C10-N11-C13-O14 -164° | 0.112
4: C1-O2-C3-N4 179°; O2-C3-N4-C5 67°; C3-N4-C6-N7 -20°; C9-C10-N11-C12 3°; C10-N11-C13-O14 -51° | 0.129

**N#C[C@H]1NCC[C@H]1N**

1: C6-C7-N8-H16 -179° | 0.000
2: C6-C7-N8-H16 55° | 0.057
3: C6-C7-N8-H16 62° | 0.058
4: C6-C7-N8-H16 -67° | 0.083
5: C6-C7-N8-H16 171° | 0.095

**N#C[C@H]1NCC[C@@H]1N**

1: C6-C7-N8-H16 179° | 0.000
2: C6-C7-N8-H16 -49° | 0.128
3: C6-C7-N8-H16 -44° | 0.161